# Computed conformers of NC[C@]1(O)CO[C@H]2CCC[C@@](CO)(NO)[C@]21O (gas phase, atoms numbered as in the SMILES, hydrogens last, ±0.004 eV)

conformer: shape, energy above the lowest (eV)
1: H18-N1-C2-C3 61°; N1-C2-C3-O4 -56°; C2-C3-O4-H22 -177°; C10-C11-C12-O13 80°; C11-C12-O13-H34 -55°; O6 on C7 axial; C12 on C11 equatorial; N14 on C11 axial; O17 on C16 axial; C3 on C16 equatorial; hydrogen bond O4-H···O15 1.70 Å; hydrogen bond N14-H···O6 2.14 Å; hydrogen bond O15-H···O13 2.05 Å; hydrogen bond O17-H···N1 1.81 Å, 0.000
2: H18-N1-C2-C3 -99°; N1-C2-C3-O4 -32°; C2-C3-O4-H22 19°; C10-C11-C12-O13 165°; C11-C12-O13-H34 61°; O6 on C7 equatorial; C12 on C11 axial; N14 on C11 equatorial; O17 on C16 equatorial; C3 on C16 axial; hydrogen bond N1-H···O15 2.00 Å; hydrogen bond O4-H···N1 1.89 Å; hydrogen bond O13-H···O17 1.92 Å; hydrogen bond O15-H···O13 2.01 Å; hydrogen bond O17-H···O6 2.17 Å, 0.080
3: H18-N1-C2-C3 70°; N1-C2-C3-O4 -30°; C2-C3-O4-H22 73°; C10-C11-C12-O13 167°; C11-C12-O13-H34 -41°; O6 on C7 equatorial; C12 on C11 axial; N14 on C11 equatorial; O17 on C16 equatorial; C3 on C16 axial; hydrogen bond O4-H···O15 1.95 Å; hydrogen bond O15-H···N1 1.69 Å; hydrogen bond O17-H···O13 1.77 Å, 0.138
4: H18-N1-C2-C3 -53°; N1-C2-C3-O4 -53°; C2-C3-O4-H22 84°; C10-C11-C12-O13 161°; C11-C12-O13-H34 -75°; O6 on C7 axial; C12 on C11 equatorial; N14 on C11 axial; O17 on C16 axial; C3 on C16 equatorial; hydrogen bond N1-H···O17 2.29 Å; hydrogen bond O4-H···O13 1.80 Å; hydrogen bond O13-H···O15 2.22 Å; hydrogen bond N14-H···O4 1.95 Å, 0.256
5: H18-N1-C2-C3 -179°; N1-C2-C3-O4 64°; C2-C3-O4-H22 180°; C10-C11-C12-O13 -57°; C11-C12-O13-H34 -167°; O6 on C7 axial; C12 on C11 equatorial; N14 on C11 axial; O17 on C16 axial; C3 on C16 equatorial; hydrogen bond O15-H···O6 1.77 Å; hydrogen bond O17-H···O13 1.78 Å, 0.280